**Conformers (calculated, isolated molecules, atoms numbered as in the SMILES, hydrogens last, ±0.4 kJ/mol)**

C=C[C@@H]1C[C@@H]1C(F)F:

| conformer | shape | ΔE (kJ/mol) |
| --- | --- | --- |
| 1 | C1-C2-C3-C4 -23°; C4-C5-C6-F7 -155° | 0.00 |
| 2 | C1-C2-C3-C4 -149°; C4-C5-C6-F7 97° | 1.54 |
| 3 | C1-C2-C3-C4 -146°; C4-C5-C6-F7 -24° | 3.28 |
| 4 | C1-C2-C3-C4 117°; C4-C5-C6-F7 -161° | 5.65 |
| 5 | C1-C2-C3-C4 -32°; C4-C5-C6-F7 -25° | 9.74 |

16
C=C[C@@H]1C[C@@H]1C(F)F conformer 1, 0.00 kJ/mol
C 0.32 0.39 -2.19
C 0.30 1.06 -1.04
C 0.85 0.56 0.25
C 1.02 -0.90 0.53
C -0.04 -0.13 1.26
C -1.46 -0.40 0.92
F -2.23 0.69 1.22
F -1.94 -1.43 1.66
H 0.76 -0.59 -2.26
H -0.10 0.82 -3.09
H -0.14 2.05 -1.01
H 1.58 1.22 0.70
H 1.89 -1.22 1.08
H 0.68 -1.59 -0.23
H 0.12 0.10 2.31
H -1.62 -0.63 -0.13

16
C=C[C@@H]1C[C@@H]1C(F)F conformer 2, 1.54 kJ/mol
C 0.80 -2.45 0.48
C 0.43 -1.18 0.62
C 0.71 -0.13 -0.39
C 0.92 1.30 0.03
C -0.30 0.93 -0.76
C -1.66 0.98 -0.15
F -2.26 2.15 -0.48
F -1.61 0.94 1.21
H 0.59 -3.18 1.24
H 1.34 -2.78 -0.40
H -0.10 -0.87 1.51
H 1.32 -0.48 -1.22
H 0.77 1.52 1.07
H 1.69 1.87 -0.47
H -0.32 1.21 -1.80
H -2.31 0.17 -0.48

16
C=C[C@@H]1C[C@@H]1C(F)F conformer 3, 3.28 kJ/mol
C 1.89 1.76 -0.37
C 0.71 1.16 -0.20
C 0.43 -0.21 -0.65
C -0.94 -0.59 -1.16
C -0.44 -1.17 0.13
C -1.08 -0.81 1.43
F -1.72 0.38 1.37
F -0.14 -0.70 2.41
H 2.72 1.24 -0.84
H 2.06 2.77 -0.03
H -0.10 1.70 0.28
H 1.26 -0.69 -1.15
H -1.71 0.16 -1.08
H -1.01 -1.24 -2.02
H -0.11 -2.20 0.11
H -1.81 -1.56 1.76

16
C=C[C@@H]1C[C@@H]1C(F)F conformer 4, 5.65 kJ/mol
C -1.75 0.62 1.13
C -1.29 -0.57 0.74
C -0.50 -0.84 -0.49
C 0.91 -1.36 -0.38
C 0.66 0.01 -0.95
C 1.14 1.18 -0.16
F 0.50 2.32 -0.55
F 2.46 1.39 -0.40
H -2.34 0.72 2.02
H -1.53 1.52 0.56
H -1.54 -1.44 1.33
H -1.07 -1.26 -1.30
H 1.34 -1.39 0.61
H 1.23 -2.13 -1.06
H 0.77 0.15 -2.01
H 1.01 1.07 0.91

C=C[C@@H]1C[C@H]1C(F)F:

| conformer | shape | ΔE (kJ/mol) |
| --- | --- | --- |
| 1 | C1-C2-C3-C4 -19°; C4-C5-C6-F7 34° | 0.00 |
| 2 | C1-C2-C3-C4 93°; C4-C5-C6-F7 -84° | 0.78 |
| 3 | C1-C2-C3-C4 37°; C4-C5-C6-F7 -84° | 2.41 |

16
C=C[C@@H]1C[C@H]1C(F)F conformer 1, 0.00 kJ/mol
C 0.46 1.00 -2.39
C 0.78 1.12 -1.10
C 0.66 0.05 -0.08
C -0.21 -1.15 -0.29
C -0.63 -0.09 0.69
C -0.58 -0.37 2.15
F 0.45 -1.20 2.46
F -1.73 -1.00 2.55
H 0.55 1.83 -3.07
H 0.10 0.06 -2.79
H 1.15 2.07 -0.74
H 1.55 -0.13 0.51
H -0.79 -1.22 -1.20
H 0.13 -2.08 0.12
H -1.44 0.57 0.40
H -0.47 0.52 2.77

16
C=C[C@@H]1C[C@H]1C(F)F conformer 2, 0.78 kJ/mol
C 2.09 0.02 -1.27
C 1.81 0.07 0.03
C 0.46 0.21 0.62
C -0.33 -1.01 1.00
C -0.77 -0.17 -0.16
C -1.99 0.66 -0.00
F -3.10 -0.08 -0.26
F -1.99 1.68 -0.89
H 3.10 -0.10 -1.62
H 1.31 0.11 -2.02
H 2.62 0.00 0.75
H 0.34 1.05 1.29
H 0.11 -1.97 0.77
H -0.92 -0.98 1.90
H -0.64 -0.57 -1.15
H -2.09 1.08 1.00

16
C=C[C@@H]1C[C@H]1C(F)F conformer 3, 2.41 kJ/mol
C -1.25 2.11 -0.06
C -1.46 0.90 -0.58
C -0.68 -0.32 -0.26
C -0.19 -0.57 1.15
C 0.79 -0.21 0.07
C 1.72 -1.25 -0.45
F 2.82 -1.33 0.35
F 1.14 -2.48 -0.45
H -0.46 2.31 0.66
H -1.87 2.95 -0.34
H -2.27 0.77 -1.29
H -0.97 -1.21 -0.80
H -0.19 -1.59 1.50
H -0.41 0.18 1.88
H 1.20 0.78 0.08
H 2.07 -1.05 -1.46

C=C[C@@H]1C[C@@H]1C=O:

| conformer | shape | ΔE (kJ/mol) |
| --- | --- | --- |
| 1 | C1-C2-C3-C4 -152°; C4-C5-C6-O7 149° | 0.00 |
| 2 | C1-C2-C3-C4 -26°; C4-C5-C6-O7 147° | 1.22 |
| 3 | C1-C2-C3-C4 112°; C4-C5-C6-O7 151° | 5.89 |

15
C=C[C@@H]1C[C@@H]1C=O conformer 1, 0.00 kJ/mol
C 0.56 -2.23 -0.97
C 0.62 -1.09 -0.28
C -0.06 0.15 -0.70
C 0.48 1.49 -0.32
C -0.82 1.03 0.29
C -0.84 0.68 1.72
O -1.81 0.82 2.44
H 1.08 -3.11 -0.63
H -0.02 -2.31 -1.88
H 1.21 -1.05 0.63
H -0.54 0.09 -1.67
H 0.44 2.29 -1.03
H 1.34 1.49 0.34
H -1.74 1.47 -0.07
H 0.11 0.28 2.13

15
C=C[C@@H]1C[C@@H]1C=O conformer 2, 1.22 kJ/mol
C -1.08 0.71 -1.75
C -0.47 -0.38 -1.29
C -0.47 -0.82 0.13
C -0.64 0.14 1.25
C 0.71 -0.52 1.05
C 1.82 0.32 0.56
O 2.98 0.16 0.88
H -1.63 1.37 -1.09
H -1.05 0.97 -2.80
H 0.06 -1.02 -1.98
H -0.87 -1.81 0.29
H -1.20 -0.16 2.12
H -0.70 1.19 1.01
H 1.01 -1.30 1.74
H 1.53 1.14 -0.12

15
C=C[C@@H]1C[C@@H]1C=O conformer 3, 5.89 kJ/mol
C 0.48 1.95 -0.55
C 1.04 1.03 0.24
C 0.30 -0.05 0.95
C 0.46 -1.48 0.58
C -0.87 -0.80 0.34
C -1.25 -0.58 -1.07
O -2.40 -0.54 -1.46
H -0.58 1.96 -0.75
H 1.08 2.73 -1.00
H 2.10 1.07 0.44
H 0.18 0.13 2.01
H 1.05 -1.70 -0.30
H 0.51 -2.22 1.36
H -1.70 -1.04 0.99
H -0.41 -0.48 -1.78

C=C[C@@H]1C[C@H]1C=O:

| conformer | shape | ΔE (kJ/mol) |
| --- | --- | --- |
| 1 | C1-C2-C3-C4 -19°; C4-C5-C6-O7 31° | 0.00 |
| 2 | C1-C2-C3-C4 -21°; C4-C5-C6-O7 -147° | 1.67 |
| 3 | C1-C2-C3-C4 89°; C4-C5-C6-O7 31° | 1.88 |
| 4 | C1-C2-C3-C4 91°; C4-C5-C6-O7 -147° | 3.10 |

15
C=C[C@@H]1C[C@H]1C=O conformer 1, 0.00 kJ/mol
C 2.07 1.19 -0.60
C 1.59 0.01 -0.19
C 0.20 -0.45 -0.36
C -0.92 0.48 -0.64
C -0.82 -0.14 0.74
C -1.78 -1.20 1.07
O -2.25 -1.97 0.26
H 3.10 1.46 -0.43
H 1.45 1.89 -1.14
H 2.25 -0.68 0.32
H 0.07 -1.45 -0.76
H -1.73 0.11 -1.25
H -0.71 1.54 -0.70
H -0.48 0.49 1.55
H -2.06 -1.29 2.14

15
C=C[C@@H]1C[C@H]1C=O conformer 2, 1.67 kJ/mol
C 2.21 1.00 -0.41
C 1.44 0.47 0.53
C 0.30 -0.45 0.28
C -0.39 -0.51 -1.04
C -1.09 0.15 0.13
C -2.20 -0.59 0.76
O -3.18 -0.07 1.25
H 3.01 1.68 -0.15
H 2.07 0.78 -1.46
H 1.62 0.70 1.57
H 0.32 -1.38 0.84
H -0.77 -1.47 -1.36
H -0.07 0.15 -1.82
H -1.17 1.22 0.13
H -2.09 -1.69 0.76

15
C=C[C@@H]1C[C@H]1C=O conformer 3, 1.88 kJ/mol
C -2.19 0.76 0.18
C -1.58 -0.42 0.28
C -0.16 -0.70 -0.04
C 0.89 -0.54 1.00
C 0.84 0.43 -0.16
C 1.88 0.27 -1.20
O 2.38 -0.79 -1.50
H -3.23 0.88 0.45
H -1.68 1.64 -0.20
H -2.15 -1.27 0.65
H 0.01 -1.51 -0.73
H 0.59 -0.14 1.96
H 1.71 -1.24 1.00
H 0.50 1.43 0.03
H 2.19 1.20 -1.72

15
C=C[C@@H]1C[C@H]1C=O conformer 4, 3.10 kJ/mol
C 0.33 -0.27 2.28
C -0.73 -0.16 1.48
C -0.69 0.19 0.04
C -0.60 -0.88 -1.00
C 0.58 0.05 -0.75
C 0.85 1.07 -1.77
O 1.95 1.47 -2.07
H 0.21 -0.55 3.32
H 1.33 -0.09 1.93
H -1.72 -0.34 1.89
H -1.31 1.04 -0.23
H -0.48 -1.89 -0.66
H -1.15 -0.75 -1.92
H 1.45 -0.36 -0.27
H -0.05 1.48 -2.27

C=C[C@@H]1C[C@@H]1CC:

| conformer | shape | ΔE (kJ/mol) |
| --- | --- | --- |
| 1 | C1-C2-C3-C4 -148°; C4-C5-C6-C7 -152° | 0.00 |
| 2 | C1-C2-C3-C4 -149°; C4-C5-C6-C7 90° | 1.56 |
| 3 | C1-C2-C3-C4 -19°; C4-C5-C6-C7 82° | 4.00 |
| 4 | C1-C2-C3-C4 -149°; C4-C5-C6-C7 9° | 11.97 |
| 5 | C1-C2-C3-C4 -22°; C4-C5-C6-C7 8° | 15.74 |

19
C=C[C@@H]1C[C@@H]1CC conformer 1, 0.00 kJ/mol
C 0.23 1.20 -2.47
C 0.60 0.71 -1.29
C 0.10 1.19 0.00
C 0.99 1.16 1.22
C -0.18 0.24 1.15
C -0.00 -1.25 0.99
C -1.17 -1.90 0.27
H 0.64 0.82 -3.40
H -0.48 2.01 -2.54
H 1.33 -0.10 -1.27
H -0.57 2.04 -0.07
H 1.97 0.71 1.09
H 0.96 2.00 1.89
H -1.04 0.52 1.75
H 0.93 -1.46 0.45
H 0.12 -1.69 1.98
H -1.29 -1.48 -0.73
H -1.04 -2.98 0.18
H -2.10 -1.72 0.81

19
C=C[C@@H]1C[C@@H]1CC conformer 2, 1.56 kJ/mol
C -2.30 1.30 -1.73
C -1.58 0.80 -0.72
C -0.90 -0.50 -0.77
C -0.72 -1.31 0.50
C 0.48 -0.70 -0.17
C 1.22 0.43 0.50
C 2.35 -0.10 1.38
H -2.43 0.75 -2.65
H -2.79 2.26 -1.65
H -1.48 1.38 0.19
H -1.10 -1.07 -1.67
H -1.05 -0.85 1.42
H -0.87 -2.38 0.44
H 1.11 -1.38 -0.73
H 1.63 1.10 -0.26
H 0.53 1.02 1.10
H 1.95 -0.76 2.16
H 3.06 -0.67 0.79
H 2.88 0.71 1.87

19
C=C[C@@H]1C[C@@H]1CC conformer 3, 4.00 kJ/mol
C 2.19 -1.51 -0.03
C 1.91 -0.35 -0.63
C 1.24 0.81 -0.00
C 0.43 0.68 1.26
C -0.26 0.98 -0.04
C -1.15 -0.07 -0.67
C -2.54 -0.06 -0.05
H 1.94 -1.69 1.01
H 2.67 -2.31 -0.57
H 2.19 -0.22 -1.67
H 1.79 1.74 -0.11
H 0.30 -0.32 1.65
H 0.51 1.46 2.00
H -0.60 1.99 -0.17
H -1.22 0.11 -1.74
H -0.69 -1.05 -0.54
H -2.50 -0.26 1.02
H -3.03 0.91 -0.19
H -3.18 -0.82 -0.51

19
C=C[C@@H]1C[C@@H]1CC conformer 4, 11.97 kJ/mol
C -2.73 -0.08 -1.01
C -1.42 0.01 -0.78
C -0.81 0.98 0.14
C 0.58 1.52 -0.15
C 0.37 0.58 1.00
C 0.91 -0.84 1.03
C 1.86 -1.21 -0.11
H -3.43 0.57 -0.52
H -3.13 -0.81 -1.70
H -0.74 -0.67 -1.30
H -1.51 1.67 0.59
H 1.07 1.13 -1.03
H 0.77 2.56 0.06
H 0.36 1.06 1.97
H 1.44 -0.98 1.97
H 0.08 -1.55 1.05
H 2.72 -0.54 -0.13
H 1.38 -1.16 -1.08
H 2.23 -2.23 0.02

C=C[C@@H]1C[C@H]1CC:

| conformer | shape | ΔE (kJ/mol) |
| --- | --- | --- |
| 1 | C1-C2-C3-C4 -14°; C4-C5-C6-C7 153° | 0.00 |
| 2 | C1-C2-C3-C4 -15°; C4-C5-C6-C7 -85° | 0.44 |
| 3 | C1-C2-C3-C4 90°; C4-C5-C6-C7 155° | 0.80 |
| 4 | C1-C2-C3-C4 33°; C4-C5-C6-C7 154° | 1.82 |
| 5 | C1-C2-C3-C4 32°; C4-C5-C6-C7 -83° | 2.16 |

19
C=C[C@@H]1C[C@H]1CC conformer 1, 0.00 kJ/mol
C -1.53 -0.68 -2.52
C -0.90 -1.11 -1.42
C -0.84 -0.41 -0.12
C -1.21 1.04 0.00
C 0.23 0.64 0.11
C 0.94 0.69 1.43
C 2.08 -0.32 1.51
H -2.09 0.24 -2.52
H -1.50 -1.25 -3.43
H -0.37 -2.06 -1.46
H -1.05 -1.02 0.74
H -1.53 1.57 -0.89
H -1.71 1.35 0.91
H 0.84 0.86 -0.76
H 1.32 1.70 1.61
H 0.22 0.49 2.23
H 2.81 -0.13 0.73
H 2.59 -0.27 2.47
H 1.71 -1.33 1.38

19
C=C[C@@H]1C[C@H]1CC conformer 2, 0.44 kJ/mol
C -3.11 0.21 0.47
C -1.99 0.20 1.19
C -0.66 0.66 0.72
C -0.38 0.87 -0.75
C 0.24 -0.30 -0.02
C 1.72 -0.31 0.24
C 2.51 -0.84 -0.95
H -4.04 -0.17 0.89
H -3.14 0.59 -0.54
H -2.02 -0.18 2.20
H -0.14 1.32 1.40
H -1.17 0.67 -1.45
H 0.28 1.69 -1.01
H -0.20 -1.26 -0.24
H 2.04 0.71 0.47
H 1.93 -0.91 1.13
H 2.33 -0.24 -1.83
H 2.21 -1.87 -1.18
H 3.58 -0.84 -0.75

19
C=C[C@@H]1C[C@H]1CC conformer 3, 0.80 kJ/mol
C 1.24 -1.73 -1.60
C 1.21 -0.40 -1.72
C 0.58 0.54 -0.77
C 1.39 1.11 0.38
C 0.25 0.16 0.64
C -1.03 0.67 1.26
C -2.22 -0.21 0.92
H 0.76 -2.23 -0.77
H 1.74 -2.34 -2.33
H 1.70 0.06 -2.58
H -0.11 1.25 -1.23
H 2.39 0.73 0.49
H 1.24 2.15 0.63
H 0.54 -0.84 0.94
H -0.91 0.73 2.34
H -1.20 1.69 0.91
H -2.07 -1.23 1.29
H -3.14 0.17 1.35
H -2.35 -0.28 -0.16

19
C=C[C@@H]1C[C@H]1CC conformer 4, 1.82 kJ/mol
C 0.02 -2.45 -1.36
C -0.89 -1.49 -1.17
C -0.60 -0.07 -0.86
C 0.63 0.60 -1.43
C 0.56 0.30 0.03
C 0.39 1.42 1.03
C -0.28 0.96 2.31
H 1.08 -2.25 -1.31
H -0.28 -3.46 -1.58
H -1.94 -1.76 -1.24
H -1.47 0.56 -0.77
H 0.54 1.63 -1.73
H 1.26 -0.02 -2.05
H 1.14 -0.55 0.38
H -0.19 2.22 0.57
H 1.37 1.85 1.25
H -1.26 0.54 2.10
H 0.32 0.18 2.80
H -0.40 1.78 3.02